Relaxed molecules: calculated positions (Å); atoms in the order of the SMILES, hydrogens last

atom x y z
C1 1.198 -2.236 1.139
C2 0.603 -1.390 0.047
O3 0.089 -1.888 -0.950
N4 0.668 -0.047 0.221
C5 -0.028 0.880 -0.663
N6 0.433 2.184 -0.310
O7 0.261 0.582 -1.998
C8 -1.551 0.784 -0.450
C9 -1.927 0.980 0.947
N10 -2.196 1.106 2.064
H11 1.881 -2.952 0.690
H12 1.720 -1.649 1.889
H13 0.394 -2.792 1.615
H14 0.953 0.328 1.110
H15 1.390 2.283 -0.626
H16 -0.117 2.888 -0.784
H17 0.144 -0.379 -2.089
H18 -2.044 1.522 -1.081
H19 -1.875 -0.206 -0.770

Bonds of each atom but hydrogen, with their lengths:
C1: C2 1.504, H11 1.087, H12 1.086, H13 1.087
C2: C1 1.504, O3 1.227, N4 1.356
O3: C2 1.227
N4: C2 1.356, C5 1.458, H14 1.006
C5: N4 1.458, N6 1.427, O7 1.398, C8 1.541
N6: C5 1.427, H15 1.013, H16 1.011
O7: C5 1.398, H17 0.972
C8: C5 1.541, C9 1.460, H18 1.089, H19 1.090
C9: C8 1.460, N10 1.156
N10: C9 1.156

Double bond: C2=O3
Triple bond: C9#N10

SMILES: CC(=O)N[C@@](N)(O)CC#N

---

atom x y z
C1 1.618 0.734 3.206
O2 2.225 -0.437 3.705
C3 1.672 -1.610 3.144
C4 2.025 -1.777 1.687
C5 1.126 -1.879 0.743
C6 0.197 -1.979 -0.181
C7 -0.384 -0.851 -0.921
C8 -1.408 -1.086 -1.840
C9 -1.979 -0.038 -2.553
C10 -1.546 1.273 -2.372
C11 -2.181 2.411 -3.120
C12 -0.516 1.504 -1.457
C13 0.057 0.463 -0.743
H14 2.033 1.569 3.762
H15 1.823 0.872 2.142
H16 0.533 0.705 3.350
H17 0.584 -1.615 3.259
H18 2.090 -2.434 3.720
H19 3.081 -1.814 1.440
H20 -0.179 -2.967 -0.423
H21 -1.758 -2.097 -1.998
H22 -2.769 -0.244 -3.263
H23 -3.014 2.830 -2.556
H24 -2.567 2.080 -4.083
H25 -1.466 3.212 -3.296
H26 -0.157 2.513 -1.306
H27 0.859 0.662 -0.044

Bonds of each atom but hydrogen, with their lengths:
C1: O2 1.410, H14 1.086, H15 1.092, H16 1.095
O2: C1 1.410, C3 1.413
C3: O2 1.413, C4 1.508, H17 1.094, H18 1.089
C4: C3 1.508, C5 1.308, H19 1.085
C5: C4 1.308, C6 1.314
C6: C5 1.314, C7 1.469, H20 1.084
C7: C6 1.469, C8 1.396, C13 1.397
C8: C7 1.396, C9 1.390, H21 1.081
C9: C8 1.390, C10 1.392, H22 1.082
C10: C9 1.392, C11 1.503, C12 1.397
C11: C10 1.503, H23 1.090, H24 1.089, H25 1.088
C12: C10 1.397, C13 1.386, H26 1.082
C13: C7 1.397, C12 1.386, H27 1.082

Double bonds: C4=C5, C5=C6
Aromatic bonds: C7:C8, C7:C13, C8:C9, C9:C10, C10:C12, C12:C13

SMILES: COCC=C=Cc1ccc(C)cc1